Conformers, calculated (gas phase, atoms numbered as in the SMILES, hydrogens last, ±0.4 kJ/mol)

CN[C@@H]1SCC[C@@H]2SC[C@@H](CCO)CN[C@@H]21:

| conformer | shape | relative energy (kJ/mol) |
| --- | --- | --- |
| 1 | C1-N2-C3-S4 -92°; C9-C10-C11-C12 168°; C10-C11-C12-O13 -83°; C11-C12-O13-H34 41°; N2 on C3 equatorial; S8 on C7 equatorial; N15 on C16 axial; hydrogen bond O13-H···N15 1.89 Å | 0.00 |
| 2 | C1-N2-C3-S4 -81°; C9-C10-C11-C12 180°; C10-C11-C12-O13 -84°; C11-C12-O13-H34 36°; N2 on C3 equatorial; S8 on C7 equatorial; N15 on C16 axial; hydrogen bond O13-H···N15 1.85 Å | 2.69 |
| 3 | C1-N2-C3-S4 -166°; C9-C10-C11-C12 -177°; C10-C11-C12-O13 60°; C11-C12-O13-H34 -61°; N2 on C3 equatorial; S8 on C7 equatorial; N15 on C16 axial | 6.03 |
| 4 | C1-N2-C3-S4 -167°; C9-C10-C11-C12 -176°; C10-C11-C12-O13 172°; C11-C12-O13-H34 177°; N2 on C3 equatorial; S8 on C7 equatorial; N15 on C16 axial | 6.82 |
| 5 | C1-N2-C3-S4 -160°; C9-C10-C11-C12 -58°; C10-C11-C12-O13 -56°; C11-C12-O13-H34 -64°; N2 on C3 equatorial; S8 on C7 equatorial; N15 on C16 axial | 9.74 |

CN[C@@H]1SCC[C@@H]2SC[C@@H](CCO)CN[C@H]21:

| conformer | shape | relative energy (kJ/mol) |
| --- | --- | --- |
| 1 | C1-N2-C3-S4 56°; C9-C10-C11-C12 -162°; C10-C11-C12-O13 -177°; C11-C12-O13-H34 -57°; hydrogen bond N15-H···N2 2.28 Å | 0.00 |
| 2 | C1-N2-C3-S4 57°; C9-C10-C11-C12 -58°; C10-C11-C12-O13 -177°; C11-C12-O13-H34 58°; hydrogen bond N15-H···N2 2.28 Å | 0.33 |
| 3 | C1-N2-C3-S4 -71°; C9-C10-C11-C12 80°; C10-C11-C12-O13 -61°; C11-C12-O13-H34 -176° | 2.31 |
| 4 | C1-N2-C3-S4 -71°; C9-C10-C11-C12 -161°; C10-C11-C12-O13 176°; C11-C12-O13-H34 178° | 2.59 |
| 5 | C1-N2-C3-S4 59°; C9-C10-C11-C12 68°; C10-C11-C12-O13 180°; C11-C12-O13-H34 179°; N2 on C3 equatorial; S8 on C7 equatorial; N15 on C16 equatorial; hydrogen bond N15-H···N2 2.24 Å | 5.50 |

CN[C@@H]1SCC[C@@H]2SC[C@H](CCO)CN[C@H]21:

| conformer | shape | relative energy (kJ/mol) |
| --- | --- | --- |
| 1 | C1-N2-C3-S4 -70°; C9-C10-C11-C12 69°; C10-C11-C12-O13 60°; C11-C12-O13-H34 178°; N2 on C3 equatorial; S8 on C7 equatorial; N15 on C16 equatorial; hydrogen bond N15-H···N2 2.17 Å | 0.00 |
| 2 | C1-N2-C3-S4 -68°; C9-C10-C11-C12 71°; C10-C11-C12-O13 60°; C11-C12-O13-H34 63°; N2 on C3 equatorial; S8 on C7 equatorial; N15 on C16 equatorial; hydrogen bond N15-H···N2 2.17 Å | 0.90 |
| 3 | C1-N2-C3-S4 -70°; C9-C10-C11-C12 83°; C10-C11-C12-O13 -63°; C11-C12-O13-H34 -179°; N2 on C3 equatorial; S8 on C7 equatorial; N15 on C16 equatorial; hydrogen bond N15-H···N2 2.17 Å | 2.77 |
| 4 | C1-N2-C3-S4 -68°; C9-C10-C11-C12 -68°; C10-C11-C12-O13 70°; C11-C12-O13-H34 -86°; N2 on C3 equatorial; S8 on C7 equatorial; N15 on C16 equatorial; hydrogen bond N15-H···N2 2.17 Å | 3.54 |

CN[C@@H]1SCC[C@H]2SC[C@@H](CCO)CN[C@@H]12:

| conformer | shape | relative energy (kJ/mol) |
| --- | --- | --- |
| 1 | C1-N2-C3-S4 -71°; C9-C10-C11-C12 -177°; C10-C11-C12-O13 179°; C11-C12-O13-H34 -59°; N2 on C3 axial; S8 on C7 equatorial; N15 on C16 axial | 0.00 |
| 2 | C1-N2-C3-S4 45°; C9-C10-C11-C12 86°; C10-C11-C12-O13 -55°; C11-C12-O13-H34 75°; N2 on C3 axial; S8 on C7 equatorial; N15 on C16 axial; hydrogen bond O13-H···N15 1.96 Å | 1.76 |
| 3 | C1-N2-C3-S4 53°; C9-C10-C11-C12 -54°; C10-C11-C12-O13 -53°; C11-C12-O13-H34 -62° | 8.07 |
| 4 | C1-N2-C3-S4 -84°; C9-C10-C11-C12 50°; C10-C11-C12-O13 60°; C11-C12-O13-H34 -56°; hydrogen bond O13-H···N15 1.91 Å | 9.31 |
| 5 | C1-N2-C3-S4 58°; C9-C10-C11-C12 -61°; C10-C11-C12-O13 75°; C11-C12-O13-H34 178°; N2 on C3 equatorial; S8 on C7 axial; N15 on C16 equatorial | 11.29 |

NN[C@@]12CCCC[C@@H]1CNO2:

| conformer | shape | relative energy (kJ/mol) |
| --- | --- | --- |
| 1 | H12-N1-N2-C3 -85°; N1-N2-C3-C4 165° | 0.00 |
| 2 | H12-N1-N2-C3 -78°; N1-N2-C3-C4 178°; N2 on C3 axial; O11 on C3 equatorial; C9 on C8 axial | 5.61 |
| 3 | H12-N1-N2-C3 90°; N1-N2-C3-C4 168°; N2 on C3 axial; O11 on C3 equatorial; C9 on C8 axial | 5.80 |
| 4 | H12-N1-N2-C3 78°; N1-N2-C3-C4 61°; N2 on C3 equatorial; O11 on C3 axial; C9 on C8 equatorial | 6.91 |
| 5 | H12-N1-N2-C3 83°; N1-N2-C3-C4 159° | 9.02 |

CC[C@@H]1CCC=C[C@@H]1c1ccc([N+](=O)[O-])cc1:

| conformer | shape | relative energy (kJ/mol) |
| --- | --- | --- |
| 1 | C1-C2-C3-C4 -69°; C7-C8-C9-C10 -41°; C11-C12-N13-O14 179° | 0.00 |
| 2 | C1-C2-C3-C4 -166°; C7-C8-C9-C10 -44°; C11-C12-N13-O14 -3° | 1.11 |
| 3 | C1-C2-C3-C4 -56°; C7-C8-C9-C10 -30°; C11-C12-N13-O14 179° | 1.61 |
| 4 | C1-C2-C3-C4 -145°; C7-C8-C9-C10 151°; C11-C12-N13-O14 179° | 6.00 |
| 5 | C1-C2-C3-C4 42°; C7-C8-C9-C10 139°; C11-C12-N13-O14 -179° | 6.59 |